**Calculated bonds broken and formed (gas phase, 298.15 K, bond dissociation enthalpies in kJ/mol, ±1.8 kJ/mol)**

O=CC=O + ClCl → Cl + O=CC(=O)Cl
Broken: H-C in O=CC=O 367, Cl-Cl in ClCl 242
Formed: H-Cl in Cl 431, C-Cl in O=CC(=O)Cl 332
ΔH = 609 - 763 = -154 kJ/mol